Calculated positions (Å) and forces (meV/Å, ±9), a distorted molecule. Atoms in the order of the SMILES, hydrogens last

# C=CCN(C)C(=O)CBr

Energy above the relaxed shape: 1024 meV

19
positions, forces
C 1.629 1.141 0.905 4425 213 941
C 0.417 1.557 0.869 -4731 -2 1107
C -0.867 0.669 0.506 2721 3675 -2877
N -0.503 -0.602 0.113 957 -4254 503
C -0.440 -1.651 1.235 1494 3240 -383
C -0.054 -1.021 -1.098 678 -613 -1499
O 0.323 -2.185 -1.361 -672 2014 688
C 0.009 0.076 -2.226 171 666 3679
Br -1.735 0.340 -2.901 -841 343 -410
H 1.960 0.151 0.610 -158 49 -176
H 2.450 1.820 1.350 -1376 -1166 -942
H 0.137 2.488 1.358 175 146 -424
H -1.312 1.219 -0.374 -41 -585 1049
H -1.546 0.645 1.287 -1231 59 1553
H 0.009 -2.530 0.843 26 -683 -239
H -1.446 -1.717 1.532 -1073 -707 755
H 0.210 -1.199 2.060 -944 -701 -1003
H 0.418 1.025 -1.721 -634 -1236 -1265
H 0.590 -0.282 -3.012 1056 -456 -1057